Conformers, computed (isolated molecules, atoms numbered as in the SMILES, hydrogens last, ±0.004 eV)

**C#Cc1coc(NC(=O)c2ncn(C(C)(C)CBr)n2)n1**

conformer: shape | energy above the lowest (eV)
- 1: O5-C6-N7-C8 0°; C6-N7-C8-O9 1°; N7-C8-C10-N11 1°; C12-N13-C14-C15 9°; N13-C14-C17-Br18 61° | 0.000
- 2: O5-C6-N7-C8 -9°; C6-N7-C8-O9 2°; N7-C8-C10-N11 0°; C12-N13-C14-C15 -128°; N13-C14-C17-Br18 -61° | 0.001
- 3: O5-C6-N7-C8 0°; C6-N7-C8-O9 0°; N7-C8-C10-N11 1°; C12-N13-C14-C15 -121°; N13-C14-C17-Br18 -180° | 0.049
- 4: O5-C6-N7-C8 -179°; C6-N7-C8-O9 -2°; N7-C8-C10-N11 -1°; C12-N13-C14-C15 -129°; N13-C14-C17-Br18 -61° | 0.078
- 5: O5-C6-N7-C8 1°; C6-N7-C8-O9 1°; N7-C8-C10-N11 -178°; C12-N13-C14-C15 -125°; N13-C14-C17-Br18 -60° | 0.082

**C#Cc1coc2c1CC[C@H]2C(=O)NC1CCSCSCC1**

- 1: C9-C10-C11-O12 -90°; C10-C11-N13-C14 -176°; C11-N13-C14-C15 -71° | 0.000
- 2: C9-C10-C11-O12 -99°; C10-C11-N13-C14 172°; C11-N13-C14-C15 -71° | 0.073
- 3: C9-C10-C11-O12 -96°; C10-C11-N13-C14 174°; C11-N13-C14-C15 -69° | 0.074
- 4: C9-C10-C11-O12 -37°; C10-C11-N13-C14 178°; C11-N13-C14-C15 -73° | 0.084
- 5: C9-C10-C11-O12 -89°; C10-C11-N13-C14 -178°; C11-N13-C14-C15 -158° | 0.085

**C#Cc1cocc1OC(=O)n1cnnn1**

- 1: C6-C7-O8-C9 0°; C7-O8-C9-O10 0°; O8-C9-N11-C12 180° | 0.000
- 2: C6-C7-O8-C9 0°; C7-O8-C9-O10 0°; O8-C9-N11-C12 0° | 0.015
- 3: C6-C7-O8-C9 -116°; C7-O8-C9-O10 5°; O8-C9-N11-C12 179° | 0.036
- 4: C6-C7-O8-C9 -115°; C7-O8-C9-O10 6°; O8-C9-N11-C12 2° | 0.080

**C#Cc1conc1Oc1cnon1**

- 1: N6-C7-O8-C9 0°; C7-O8-C9-C10 -16° | 0.000
- 2: N6-C7-O8-C9 124°; C7-O8-C9-C10 165° | 0.034
- 3: N6-C7-O8-C9 131°; C7-O8-C9-C10 -29° | 0.098
- 4: N6-C7-O8-C9 34°; C7-O8-C9-C10 -148° | 0.102

**C#Cc1conc1S(=O)(=O)NC/C=N/c1ccc(C)cc1**

- 1: N6-C7-S8-O9 -116°; C7-S8-N11-C12 71°; S8-N11-C12-C13 -154°; N11-C12-C13-N14 3°; C13-N14-C15-C16 138° | 0.000
- 2: N6-C7-S8-O9 -116°; C7-S8-N11-C12 -72°; S8-N11-C12-C13 166°; N11-C12-C13-N14 -6°; C13-N14-C15-C16 140° | 0.006
- 3: N6-C7-S8-O9 -121°; C7-S8-N11-C12 -71°; S8-N11-C12-C13 -143°; N11-C12-C13-N14 -125°; C13-N14-C15-C16 -140° | 0.100
- 4: N6-C7-S8-O9 -119°; C7-S8-N11-C12 -73°; S8-N11-C12-C13 -109°; N11-C12-C13-N14 -133°; C13-N14-C15-C16 -141° | 0.119
- 5: N6-C7-S8-O9 77°; C7-S8-N11-C12 -72°; S8-N11-C12-C13 83°; N11-C12-C13-N14 -120°; C13-N14-C15-C16 -36° | 0.125

**C#Cc1conc1S(=O)(=O)NC/C=N\c1ccc(C)cc1**

- 1: N6-C7-S8-O9 32°; C7-S8-N11-C12 70°; S8-N11-C12-C13 -174°; N11-C12-C13-N14 68°; C13-N14-C15-C16 74° | 0.000
- 2: N6-C7-S8-O9 14°; C7-S8-N11-C12 66°; S8-N11-C12-C13 -180°; N11-C12-C13-N14 92°; C13-N14-C15-C16 -97° | 0.042
- 3: N6-C7-S8-O9 -127°; C7-S8-N11-C12 -68°; S8-N11-C12-C13 -151°; N11-C12-C13-N14 -117°; C13-N14-C15-C16 -112° | 0.057
- 4: N6-C7-S8-O9 -151°; C7-S8-N11-C12 -72°; S8-N11-C12-C13 81°; N11-C12-C13-N14 -131°; C13-N14-C15-C16 97° | 0.067
- 5: N6-C7-S8-O9 -122°; C7-S8-N11-C12 -69°; S8-N11-C12-C13 -126°; N11-C12-C13-N14 137°; C13-N14-C15-C16 -68° | 0.086